Computed geometry and vibrations (gas phase, Å, at the energy minimum)

O=C1OC[C@H](c2ccc(F)cc2)[C@@H]1C(F)(F)F, C11H8F4O2:

Frequencies (harmonic, cm-1): 39, 51, 59, 80, 137, 153, 167, 228, 229, 282, 327, 346, 411, 422, 428, 465, 516, 527, 543, 576, 629, 641, 686, 712, 731, 754, 801, 833, 843, 854, 881, 944, 960, 977, 984, 1016, 1035, 1074, 1093, 1122, 1149, 1184, 1191, 1200, 1224, 1236, 1255, 1273, 1296, 1314, 1322, 1334, 1381, 1396, 1417, 1458, 1527, 1556, 1643, 1661, 1866, 3059, 3063, 3100, 3146, 3185, 3187, 3218, 3219
Zero-point energy: 464 kJ/mol
Entropy at 298.15 K (vibrations below 60 cm^-1 counted as 60): 493.4 J/(mol K)
Rotational constants (GHz): 0.774, 0.346, 0.298

25
C11H8F4O2
O 2.970 1.225 -1.321
C 2.448 0.568 -0.476
C -2.855 -0.907 -1.190
H 1.461 -2.257 0.445
H 2.524 -1.400 1.588
C -0.506 -0.496 0.217
H -1.635 -1.515 -2.834
C -1.647 -1.163 -1.813
C 0.755 -0.255 1.015
C 1.529 1.022 0.651
C -1.743 -0.249 0.809
F -3.992 -1.112 -1.870
C 0.732 2.264 0.323
O 2.610 -0.773 -0.373
C 1.853 -1.287 0.736
H -1.784 0.113 1.828
F 1.522 3.335 0.279
F 0.090 2.181 -0.839
C -0.473 -0.955 -1.102
F -0.185 2.485 1.278
H 0.500 -0.253 2.073
C -2.929 -0.452 0.113
H 0.472 -1.149 -1.591
H 2.175 1.295 1.490
H -3.891 -0.266 0.565

COc1ccc(/C(CCC(C)=O)=N\O)cc1, C12H15NO3:

Frequencies (harmonic, cm-1): 15, 39, 49, 64, 72, 108, 133, 145, 204, 207, 245, 263, 278, 294, 310, 379, 396, 410, 422, 468, 478, 518, 526, 603, 614, 620, 657, 692, 743, 770, 819, 830, 847, 859, 942, 964, 978, 985, 995, 1020, 1033, 1072, 1083, 1107, 1130, 1183, 1196, 1200, 1213, 1222, 1258, 1286, 1297, 1332, 1340, 1375, 1387, 1399, 1413, 1451, 1455, 1474, 1475, 1480, 1486, 1507, 1518, 1554, 1623, 1660, 1697, 1773, 3022, 3035, 3042, 3051, 3091, 3102, 3113, 3118, 3158, 3163, 3182, 3198, 3214, 3221, 3842
Zero-point energy: 665 kJ/mol
Entropy at 298.15 K (vibrations below 60 cm^-1 counted as 60): 539.2 J/(mol K)
Rotational constants (GHz): 1.108, 0.253, 0.225

31
C12H15NO3
H -1.136 0.308 -2.748
C -1.791 -2.553 -1.060
H 2.280 3.072 -0.079
O -2.525 -3.675 -1.279
N -0.006 2.261 -0.778
O 1.292 1.299 2.362
C 1.850 2.241 1.841
C 0.443 1.069 -0.647
C -0.346 -0.172 -0.808
C 1.987 3.569 2.535
H 2.464 0.802 -1.236
H 0.235 -0.930 1.108
C -0.328 -1.125 0.204
H 2.049 0.045 0.284
C -1.809 -1.607 -2.087
H -1.030 -3.019 0.906
C 2.454 2.139 0.456
H 3.004 3.949 2.442
H 1.709 3.478 3.580
O -1.372 2.291 -1.107
H 3.536 2.045 0.586
H -1.554 3.233 -1.096
C 1.909 0.947 -0.307
H -1.507 -5.023 -0.073
H 1.328 4.284 2.042
C -1.103 -0.426 -1.957
H -2.934 -4.259 0.671
H -3.140 -5.466 -0.617
H -2.391 -1.817 -2.973
C -2.517 -4.654 -0.258
C -1.052 -2.310 0.094

CC(=O)COCOC[SiH3], C5H12O3Si:

Frequencies (harmonic, cm-1): 16, 29, 52, 87, 134, 154, 162, 172, 240, 258, 399, 454, 488, 519, 524, 599, 639, 786, 810, 878, 879, 938, 956, 960, 978, 993, 1026, 1095, 1118, 1162, 1198, 1241, 1253, 1274, 1305, 1346, 1389, 1400, 1437, 1466, 1476, 1487, 1493, 1514, 1780, 2254, 2267, 2271, 2994, 3003, 3028, 3047, 3054, 3083, 3091, 3125, 3171
Zero-point energy: 436 kJ/mol
Entropy at 298.15 K (vibrations below 60 cm^-1 counted as 60): 455.2 J/(mol K)
Rotational constants (GHz): 2.596, 0.536, 0.491

21
C5H12O3Si
H -2.203 0.278 -1.710
C 1.066 0.209 1.062
H 1.493 0.026 0.075
H -0.909 1.546 -4.153
H -0.841 -0.765 -1.302
O -0.505 1.275 -1.052
C 0.572 -1.515 2.931
H 0.058 -0.753 3.516
O -0.348 0.224 1.026
C 1.563 -0.868 2.009
H 1.090 -2.213 3.579
H -1.125 -0.850 -4.284
H -0.454 2.249 0.682
Si -0.510 0.267 -3.540
C -1.110 0.192 -1.759
H -1.938 1.260 0.422
H 0.957 0.134 -3.574
H 1.452 1.171 1.420
H -0.194 -2.026 2.349
O 2.740 -1.147 2.002
C -0.854 1.307 0.299

CN(C)[C@]12CCC[C@H](S)[C@@]1(CCO)[C@H](N)C2, C12H24N2OS:

Frequencies (harmonic, cm-1): 83, 90, 101, 122, 144, 152, 173, 190, 216, 235, 246, 251, 260, 292, 300, 313, 330, 354, 361, 375, 382, 386, 429, 445, 460, 491, 520, 551, 592, 652, 665, 723, 778, 828, 846, 851, 866, 898, 919, 930, 952, 976, 998, 1015, 1030, 1047, 1054, 1076, 1081, 1090, 1107, 1114, 1125, 1135, 1158, 1177, 1188, 1199, 1216, 1232, 1252, 1263, 1264, 1273, 1277, 1290, 1301, 1308, 1318, 1340, 1343, 1372, 1375, 1381, 1395, 1442, 1446, 1460, 1469, 1478, 1486, 1492, 1498, 1499, 1506, 1511, 1514, 1521, 1530, 1677, 2716, 2940, 2945, 3013, 3024, 3036, 3044, 3055, 3060, 3066, 3068, 3069, 3072, 3073, 3084, 3085, 3094, 3117, 3124, 3126, 3127, 3490, 3586, 3847
Zero-point energy: 939 kJ/mol
Entropy at 298.15 K (vibrations below 60 cm^-1 counted as 60): 534.2 J/(mol K)
Rotational constants (GHz): 0.550, 0.457, 0.375

40
C12H24N2OS
C 0.138 -1.955 1.883
H 1.201 -0.501 -2.742
C -0.701 -0.721 -0.055
H 1.251 -2.892 -2.010
C 1.671 0.336 -0.817
C -2.199 -1.863 1.472
C 0.265 0.529 -0.226
H 1.629 -2.379 -0.378
C -0.763 1.053 -1.273
H -2.369 -2.043 2.533
N -0.898 2.481 -1.440
H 0.763 0.804 1.832
O -0.157 3.723 1.179
H -2.576 -0.309 -1.258
H 1.664 2.896 1.696
H -2.340 0.705 0.189
H -0.048 -2.087 2.949
H -3.020 -1.258 1.093
H 3.007 1.161 1.020
H 2.776 -0.960 -2.130
H -0.834 -2.783 -0.674
C 1.117 -2.080 -1.294
H -1.589 2.690 -2.148
H -0.513 0.639 -2.250
C -0.371 -1.864 -1.040
H -1.181 2.936 -0.580
S 3.015 -0.015 0.386
H -0.758 1.505 1.405
H -0.844 -1.654 -2.003
H 0.203 4.598 1.024
H 0.219 -2.956 1.433
H -2.224 -2.838 0.962
H 1.949 1.266 -1.313
H 1.091 -1.445 1.758
C -1.837 0.167 -0.614
C 1.737 -0.802 -1.839
H 1.317 2.937 -0.043
C 0.262 1.372 1.051
C 0.882 2.767 0.943
N -0.938 -1.162 1.317

CN(C)[C@]12CCC[C@@H](S)[C@]1(CCO)[C@H](N)C2, C12H24N2OS:

Frequencies (harmonic, cm-1): 57, 71, 114, 124, 153, 160, 178, 198, 207, 238, 249, 271, 295, 309, 314, 335, 342, 362, 390, 396, 432, 438, 462, 505, 530, 535, 561, 574, 584, 650, 722, 771, 786, 802, 821, 838, 853, 880, 908, 922, 949, 962, 986, 998, 1016, 1032, 1036, 1049, 1068, 1086, 1093, 1109, 1114, 1141, 1165, 1172, 1192, 1209, 1217, 1228, 1238, 1242, 1259, 1267, 1275, 1283, 1297, 1321, 1327, 1342, 1368, 1370, 1378, 1387, 1413, 1441, 1444, 1448, 1474, 1478, 1492, 1498, 1504, 1506, 1514, 1520, 1523, 1535, 1539, 1650, 2684, 2968, 2977, 3021, 3042, 3045, 3060, 3066, 3075, 3081, 3086, 3089, 3096, 3099, 3105, 3116, 3121, 3141, 3152, 3180, 3199, 3471, 3569, 3723
Zero-point energy: 943 kJ/mol
Entropy at 298.15 K (vibrations below 60 cm^-1 counted as 60): 527.7 J/(mol K)
Rotational constants (GHz): 0.705, 0.402, 0.383

40
C12H24N2OS
C 1.831 -0.264 -0.589
H 0.013 2.136 -2.892
N -0.225 0.242 -1.937
C 0.293 2.031 -0.357
C 0.261 1.091 -3.031
H -0.900 -1.238 3.558
C -0.280 0.250 0.667
C -0.960 1.625 0.486
H 1.366 -0.440 1.963
C 1.547 -1.747 -0.171
H 2.491 0.204 0.139
H -1.473 -1.103 -0.415
H -1.092 2.187 1.410
C 0.528 0.515 -0.666
H -3.017 -0.520 1.473
H 0.587 1.073 3.926
H -2.108 1.164 -1.111
S -2.227 -1.571 1.736
H 1.084 2.460 0.251
H -1.011 0.932 3.204
H 0.104 2.702 -1.186
H -0.160 -3.071 0.131
O -0.132 -0.795 3.936
H 1.630 -2.367 -1.059
H 1.237 1.283 1.789
H 2.368 -0.258 -1.540
H -2.632 2.487 -0.298
H -0.219 0.764 -3.950
H -0.870 -1.167 -3.316
C -0.941 -1.095 0.529
N -2.245 1.559 -0.187
H -0.454 -1.878 -1.771
C 0.202 -2.132 0.552
H 1.347 1.006 -3.176
C -0.031 0.454 3.276
C -0.167 -1.119 -2.485
H 0.426 -2.336 1.600
H 0.826 -1.371 -2.877
H 2.358 -2.067 0.484
C 0.647 0.375 1.903

CN(C)[C@]12CCC[C@@H](S)[C@]1(CCO)[C@@H](N)C2, C12H24N2OS:

Frequencies (harmonic, cm-1): 72, 96, 104, 129, 151, 167, 196, 198, 221, 242, 255, 274, 303, 310, 323, 332, 341, 367, 373, 400, 419, 457, 471, 490, 519, 533, 549, 598, 620, 669, 703, 752, 774, 818, 835, 868, 880, 908, 924, 941, 951, 959, 977, 992, 1016, 1040, 1058, 1064, 1072, 1084, 1095, 1104, 1118, 1118, 1156, 1181, 1185, 1198, 1217, 1223, 1232, 1237, 1252, 1269, 1280, 1287, 1300, 1306, 1328, 1358, 1362, 1366, 1367, 1383, 1402, 1426, 1446, 1458, 1475, 1480, 1485, 1498, 1501, 1509, 1521, 1523, 1531, 1534, 1552, 1648, 2697, 2954, 2961, 3041, 3042, 3051, 3063, 3078, 3083, 3084, 3086, 3088, 3098, 3102, 3114, 3124, 3127, 3130, 3137, 3144, 3146, 3477, 3558, 3704
Zero-point energy: 944 kJ/mol
Entropy at 298.15 K (vibrations below 60 cm^-1 counted as 60): 522.2 J/(mol K)
Rotational constants (GHz): 0.624, 0.420, 0.359

40
C12H24N2OS
H -0.010 -2.406 -2.702
H -2.008 2.815 -0.365
H 1.464 -0.126 2.555
H 1.294 -2.637 0.895
H 0.608 -1.605 2.869
C 0.943 1.567 0.503
C 1.721 -0.993 -0.410
H 0.980 -3.170 -1.445
S -1.289 0.663 2.951
H -1.657 2.621 -1.933
H 1.371 1.844 -0.459
H 2.350 -0.108 -0.435
H -2.092 0.528 -0.760
C 0.495 2.893 1.152
C -0.463 -0.237 1.605
C -0.210 0.339 -1.855
C -0.153 0.497 0.300
H 1.766 1.155 1.080
O 0.731 4.002 0.305
H -2.299 -1.409 -1.795
C 0.285 -0.610 -0.733
H -1.175 -1.033 1.407
H -0.267 1.455 3.296
H 1.075 3.081 2.056
C 0.854 -0.894 2.080
N -1.298 2.466 -0.998
N -0.510 -1.872 -0.688
C -1.129 1.024 -0.811
H -0.554 2.852 1.446
H -2.338 -2.829 -0.749
H -0.674 -3.690 -1.685
H 0.556 1.029 -2.207
C -0.019 -2.821 -1.683
C 1.691 -1.629 0.997
H -0.692 -0.126 -2.715
H 2.711 -1.726 1.372
H -2.424 -1.235 -0.036
H 0.162 3.824 -0.456
C -1.960 -1.811 -0.830
H 2.162 -1.690 -1.119